Interaction energies of c1cc[nH+]cc1 (pyridinium) and CC(=O)O (acetic acid), H···O, computed (gas phase, molecules kept rigid in the shapes that they have in contact, zero with the same shapes far apart, from a machine-learned potential, ±0.1 kcal/mol)

distance (Å)  interaction energy (kcal/mol)
1.27          -9.3
1.47          -18.3
1.67          -20.2
1.87          -19.2
2.07          -17.2
2.37          -14.0
2.67          -11.4
3.17          -8.2
3.67          -6.2
4.67          -3.9
5.67          -2.7
7.67          -1.5